## Computed bond dissociation enthalpies (gas phase, 298.15 K, from a machine-learned potential, ±0.5 kcal/mol)

### C#Cc1cocc1N(C)C

| bond | radicals formed | bond dissociation enthalpy (kcal/mol) |
| --- | --- | --- |
| C-C | [C]#C + CN(C)c1[c]coc1 | 146.5 |
| C-N | C#Cc1[c]coc1 + C[N]C | 101.7 |
| C-N | C#Cc1cocc1[N]C + [CH3] | 69.8 |
| C-H | [C]#Cc1cocc1N(C)C + [H] | 127.4 |
| C-H | C#Cc1[c]occ1N(C)C + [H] | 119.9 |
| C-H | C#Cc1co[c]c1N(C)C + [H] | 116.9 |
| C-H | C#Cc1cocc1N([CH2])C + [H] | 92.9 |

### C#Cc1cocc1NC(C)=O

| bond | radicals formed | bond dissociation enthalpy (kcal/mol) |
| --- | --- | --- |
| C-C | [C]#C + CC(=O)Nc1[c]coc1 | 148.9 |
| C-N | C#Cc1[c]coc1 + CC([NH])=O | 118.7 |
| C-N | C#Cc1cocc1[NH] + C[C]=O | 83.5 |
| C-C | C#Cc1cocc1N[C]=O + [CH3] | 90.0 |
| C-H | [C]#Cc1cocc1NC(C)=O + [H] | 127.3 |
| C-H | C#Cc1[c]occ1NC(C)=O + [H] | 120.4 |
| C-H | C#Cc1co[c]c1NC(C)=O + [H] | 122.1 |
| N-H | C#Cc1cocc1[N]C(C)=O + [H] | 97.1 |
| C-H | C#Cc1cocc1NC([CH2])=O + [H] | 97.8 |

### C#Cc1cocc1OC(C)=O

| bond | radicals formed | bond dissociation enthalpy (kcal/mol) |
| --- | --- | --- |
| C-C | [C]#C + CC(=O)Oc1[c]coc1 | 147.5 |
| C-O | C#Cc1[c]coc1 + CC([O])=O | 105.2 |
| C-O | C#Cc1cocc1[O] + C[C]=O | 73.0 |
| C-C | C#Cc1cocc1O[C]=O + [CH3] | 96.0 |
| C-H | [C]#Cc1cocc1OC(C)=O + [H] | 129.4 |
| C-H | C#Cc1[c]occ1OC(C)=O + [H] | 120.6 |
| C-H | C#Cc1co[c]c1OC(C)=O + [H] | 121.3 |
| C-H | C#Cc1cocc1OC([CH2])=O + [H] | 98.2 |

### C#Cc1cocc1[N+](=O)[O-]

| bond | radicals formed | bond dissociation enthalpy (kcal/mol) |
| --- | --- | --- |
| C-C | [C]#C + O=[N+]([O-])c1[c]coc1 | 146.3 |
| C-H | [C]#Cc1cocc1[N+](=O)[O-] + [H] | 132.3 |
| C-H | C#Cc1[c]occ1[N+](=O)[O-] + [H] | 121.7 |
| C-H | C#Cc1co[c]c1[N+](=O)[O-] + [H] | 122.6 |
| C-N | C#Cc1[c]coc1 + O=[N+][O-] | 75.4 |

### C=Cc1cocc1C

| bond | radicals formed | bond dissociation enthalpy (kcal/mol) |
| --- | --- | --- |
| C-C | [CH]=C + Cc1[c]coc1 | 123.0 |
| C-C | C=Cc1[c]coc1 + [CH3] | 110.0 |
| C-H | [CH]=Cc1cocc1C + [H] | 110.7 |
| C-H | C=[C]c1cocc1C + [H] | 104.0 |
| C-H | C=Cc1[c]occ1C + [H] | 119.5 |
| C-H | C=Cc1co[c]c1C + [H] | 119.8 |
| C-H | [CH2]c1cocc1C=C + [H] | 91.5 |

### C=Cc1cocc1C#N

| bond | radicals formed | bond dissociation enthalpy (kcal/mol) |
| --- | --- | --- |
| C-C | [CH]=C + N#Cc1[c]coc1 | 125.5 |
| C-C | C=Cc1[c]coc1 + [C]#N | 140.3 |
| C-H | [CH]=Cc1cocc1C#N + [H] | 112.2 |
| C-H | C=[C]c1cocc1C#N + [H] | 106.1 |
| C-H | C=Cc1[c]occ1C#N + [H] | 121.0 |
| C-H | C=Cc1co[c]c1C#N + [H] | 121.1 |

### C=Cc1cocc1C(=O)O

| bond | radicals formed | bond dissociation enthalpy (kcal/mol) |
| --- | --- | --- |
| C-C | [CH]=C + O=C(O)c1[c]coc1 | 123.7 |
| C-C | C=Cc1[c]coc1 + O=[C]O | 112.3 |
| C-O | C=Cc1cocc1[C]=O + [OH] | 108.6 |
| C-H | [CH]=Cc1cocc1C(=O)O + [H] | 110.9 |
| C-H | C=[C]c1cocc1C(=O)O + [H] | 105.5 |
| C-H | C=Cc1[c]occ1C(=O)O + [H] | 120.2 |
| C-H | C=Cc1co[c]c1C(=O)O + [H] | 120.6 |
| O-H | C=Cc1cocc1C([O])=O + [H] | 110.4 |